Heats of reaction (computed, gas phase, 298.15 K, ±0.04 eV)

{"reaction": "Oc1cc(-c2ccccc2)ccn1 + nitric acid, O[N+](=O)[O-] ⇌ O=[N+]([O-])c1cnc(O)cc1-c1ccccc1 + water, O", "type": "nitration of the aromatic ring with nitric acid", "reaction_enthalpy_ev": -1.067, "delta_g_ev": -1.006, "log10_k": 17.0}
{"reaction": "Oc1cc(-c2ccccc2)ccn1 + nitric acid, O[N+](=O)[O-] ⇌ O=[N+]([O-])c1cc(-c2ccccc2)cc(O)n1 + water, O", "type": "nitration of the aromatic ring with nitric acid", "reaction_enthalpy_ev": -1.244, "delta_g_ev": -1.181, "log10_k": 20.0}
{"reaction": "Oc1nnc(CCOCOc2cccc3cccnc23)o1 + chlorine, ClCl ⇌ Oc1nnc(CCOCOc2cc(Cl)cc3cccnc23)o1 + hydrogen chloride, Cl", "type": "chlorination of the aromatic ring", "reaction_enthalpy_ev": -1.304, "delta_g_ev": -1.262, "log10_k": 21.3}
{"reaction": "Oc1nnc(CCOCOc2cccc3cccnc23)o1 + methane, C ⇌ CCOCOc1cccc2cccnc12 + Cc1nnc(O)o1", "type": "exchange of groups with methane", "reaction_enthalpy_ev": 0.122, "delta_g_ev": -0.043, "log10_k": 0.7}
{"reaction": "CCc1ccc2cc([N+](=O)[O-])oc2c1 + 3 hydrogen, [H][H] ⇌ CCc1ccc2cc(N)oc2c1 + 2 water, O", "type": "reduction of the nitro group with hydrogen", "reaction_enthalpy_ev": -5.044, "delta_g_ev": -4.906, "log10_k": 82.9}
{"reaction": "CCc1ccc2cc([N+](=O)[O-])oc2c1 + chlorine, ClCl ⇌ O=[N+]([O-])c1cc2ccc(CCCl)cc2o1 + hydrogen chloride, Cl", "type": "chlorination of a saturated carbon", "reaction_enthalpy_ev": -1.220, "delta_g_ev": -1.194, "log10_k": 20.2}
{"reaction": "O=[N+]([O-])N1CCOC(C2CC2)C1 + chlorine, ClCl ⇌ O=[N+]([O-])N1CCOC(C2(Cl)CC2)C1 + hydrogen chloride, Cl", "type": "chlorination of a saturated carbon", "reaction_enthalpy_ev": -1.244, "delta_g_ev": -1.200, "log10_k": 20.3}
{"reaction": "O=[N+]([O-])N1CCOC(C2CC2)C1 + hydrogen, [H][H] ⇌ CCCC1CN([N+](=O)[O-])CCO1", "type": "opening of the three-membered ring with hydrogen", "reaction_enthalpy_ev": -1.530, "delta_g_ev": -1.177, "log10_k": 19.9}
{"reaction": "N#Cc1cccc(F)n1 + chlorine, ClCl ⇌ N#Cc1cc(Cl)cc(F)n1 + hydrogen chloride, Cl", "type": "chlorination of the aromatic ring", "reaction_enthalpy_ev": -1.185, "delta_g_ev": -1.166, "log10_k": 19.7}
{"reaction": "N#Cc1cccc(F)n1 + nitric acid, O[N+](=O)[O-] ⇌ N#Cc1nc(F)ccc1[N+](=O)[O-] + water, O", "type": "nitration of the aromatic ring with nitric acid", "reaction_enthalpy_ev": -0.890, "delta_g_ev": -0.831, "log10_k": 14.0}
{"reaction": "C=CC(NC=CCc1ccccc1)C1CC1 + hydrogen chloride, Cl ⇌ C=CC(NCC(Cl)Cc1ccccc1)C1CC1", "type": "addition of hydrogen chloride to the C=C bond", "reaction_enthalpy_ev": -0.496, "delta_g_ev": -0.019, "log10_k": 0.3}
{"reaction": "C=CC(NC=CCc1ccccc1)C1CC1 + hydrogen, [H][H] ⇌ CCC(NC=CCc1ccccc1)C1CC1", "type": "hydrogenation of the C=C bond", "reaction_enthalpy_ev": -1.293, "delta_g_ev": -0.908, "log10_k": 15.4}
{"reaction": "CS(=O)(=O)C1NCC2OCCC21C(F)F + methane, C ⇌ CC12CCOC1CNC2S(C)(=O)=O + FCF", "type": "exchange of groups with methane", "reaction_enthalpy_ev": 0.484, "delta_g_ev": 0.372, "log10_k": -6.3}
{"reaction": "CS(=O)(=O)C1NCC2OCCC21C(F)F + chlorine, ClCl ⇌ CS(=O)(=O)C1NCC2OC(Cl)CC21C(F)F + hydrogen chloride, Cl", "type": "chlorination of a saturated carbon", "reaction_enthalpy_ev": -1.318, "delta_g_ev": -1.296, "log10_k": 21.9}
{"reaction": "O=Cc1nc2ccc([N+](=O)[O-])cc2[nH]1 + water, O ⇌ O=[N+]([O-])c1ccc2nc(C(O)O)[nH]c2c1", "type": "hydration of the carbonyl group", "reaction_enthalpy_ev": -0.246, "delta_g_ev": 0.230, "log10_k": -3.9}
{"reaction": "O=Cc1nc2ccc([N+](=O)[O-])cc2[nH]1 + methylamine, CN ⇌ CN=Cc1nc2ccc([N+](=O)[O-])cc2[nH]1 + water, O", "type": "imine formation with methylamine", "reaction_enthalpy_ev": -0.384, "delta_g_ev": -0.326, "log10_k": 5.5}